**Conformers of COCC#CC(N)=O, calculated (isolated molecules, atoms numbered as in the SMILES, hydrogens last, ±0.4 kJ/mol)**

conformer,shape,relative energy (kJ/mol)
1,C1-O2-C3-C4 -67°; C5-C6-N7-H14 -9°,0.00
2,C1-O2-C3-C4 65°; C5-C6-N7-H14 -176°,0.05
3,C1-O2-C3-C4 -67°; C5-C6-N7-H14 5°,1.13
4,C1-O2-C3-C4 -180°; C5-C6-N7-H14 -1°,2.95